Reaction enthalpies from bond strengths, calculated (isolated molecules, 298.15 K, bond dissociation enthalpies in kcal/mol, ±0.5 kcal/mol)

O=CC(=O)[N+](=O)[O-] + C → C[N+](=O)[O-] + O=CC=O
Broken: N-C in O=CC(=O)[N+](=O)[O-] 41.6, C-H in C 104.7
Formed: N-C in C[N+](=O)[O-] 60.5, C-H in O=CC=O 87.6
ΔH = 146.3 - 148.1 = -1.8 kcal/mol